Effects of one substituent, calculated (gas phase, 298.15 K, machine-learned potential, ±0.5 kcal/mol)

Bond dissociation enthalpy:

substituent	molecule	product	bond dissociation enthalpy (kcal/mol)
2-furyl	NC(=O)Cc1ccco1	NC(=O)[CH]c1ccco1 + [H]	81.4
amino	NCC(N)=O	N[CH]C(N)=O + [H]	82.7
4-aminophenyl	NC(=O)Cc1ccc(N)cc1	NC(=O)[CH]c1ccc(N)cc1 + [H]	84.3
4-nitrophenyl	NC(=O)Cc1ccc([N+](=O)[O-])cc1	NC(=O)[CH]c1ccc([N+](=O)[O-])cc1 + [H]	85.4
ethynyl	C#CCC(N)=O	C#C[CH]C(N)=O + [H]	86.7
dimethylamino	CN(C)CC(N)=O	CN(C)[CH]C(N)=O + [H]	89.0
acetyl	CC(=O)CC(N)=O	CC(=O)[CH]C(N)=O + [H]	91.1
carbamoyl	NC(=O)CC(N)=O	NC(=O)[CH]C(N)=O + [H]	93.2
trifluoromethoxy	NC(=O)COC(F)(F)F	NC(=O)[CH]OC(F)(F)F + [H]	94.3
ethyl	CCCC(N)=O	CC[CH]C(N)=O + [H]	94.5
carboxymethyl	NC(=O)CCC(=O)O	NC(=O)[CH]CC(=O)O + [H]	94.7
isopropyl	CC(C)CC(N)=O	CC(C)[CH]C(N)=O + [H]	94.7
propargyl	C#CCCC(N)=O	C#CC[CH]C(N)=O + [H]	95.4
aminomethyl	NCCC(N)=O	NC[CH]C(N)=O + [H]	96.0
nitro	NC(=O)C[N+](=O)[O-]	NC(=O)[CH][N+](=O)[O-] + [H]	96.1
trimethylsilyl	C[Si](C)(C)CC(N)=O	C[Si](C)(C)[CH]C(N)=O + [H]	96.2
hydroxymethyl	NC(=O)CCO	NC(=O)[CH]CO + [H]	96.4
methoxymethyl	COCCC(N)=O	COC[CH]C(N)=O + [H]	97.1
methylsulfinyl	CS(=O)CC(N)=O	CS(=O)[CH]C(N)=O + [H]	97.3
difluoromethyl	NC(=O)CC(F)F	NC(=O)[CH]C(F)F + [H]	98.4

substituent	molecule	product	bond dissociation enthalpy (kcal/mol)
cyano	CN(C)CC(N)C#N	[CH2]N(C)C + N#C[CH]N	66.1
carbamoyl	CN(C)CC(N)C(N)=O	[CH2]N(C)C + N[CH]C(N)=O	66.8
fluoromethyl	CN(C)CC(N)CF	[CH2]N(C)C + N[CH]CF	73.8
H	CN(C)CCN	[CH2]N(C)C + [CH2]N	74.7
methoxymethyl	COCC(N)CN(C)C	COC[CH]N + [CH2]N(C)C	74.9
cyanomethyl	CN(C)CC(N)CC#N	[CH2]N(C)C + N#CC[CH]N	75.6
ethyl	CCC(N)CN(C)C	CC[CH]N + [CH2]N(C)C	76.0

Deprotonation enthalpy:

substituent	molecule	product	deprotonation enthalpy (kcal/mol)
carboxy	O=C(O)CNC(=O)CF	O=C(O)C[N-]C(=O)CF	336.7
methylsulfonyl	CS(=O)(=O)CNC(=O)CF	CS(=O)(=O)C[N-]C(=O)CF	338.9
nitro	O=C(CF)NC[N+](=O)[O-]	O=C(CF)[N-]C[N+](=O)[O-]	341.2
cyano	N#CCNC(=O)CF	N#CC[N-]C(=O)CF	341.2
trifluoromethyl	O=C(CF)NCC(F)(F)F	O=C(CF)[N-]CC(F)(F)F	345.3
chloro	O=C(CF)NCCl	O=C(CF)[N-]CCl	345.9
acetamido	CC(=O)NCNC(=O)CF	CC(=O)NC[N-]C(=O)CF	347.2
hydroxymethyl	O=C(CF)NCCO	O=C(CF)[N-]CCO	348.1
formyl	O=CCNC(=O)CF	O=CC[N-]C(=O)CF	348.5
acetyl	CC(=O)CNC(=O)CF	CC(=O)C[N-]C(=O)CF	349.0
hydroxy	O=C(CF)NCO	O=C(CF)[N-]CO	349.9
acetoxy	CC(=O)OCNC(=O)CF	CC(=O)OC[N-]C(=O)CF	351.1
ethynyl	C#CCNC(=O)CF	C#CC[N-]C(=O)CF	351.2
phenyl	O=C(CF)NCc1ccccc1	O=C(CF)[N-]Cc1ccccc1	353.0
trimethylsilyl	C[Si](C)(C)CNC(=O)CF	C[Si](C)(C)C[N-]C(=O)CF	353.9
amino	NCNC(=O)CF	NC[N-]C(=O)CF	354.3
dimethylamino	CN(C)CNC(=O)CF	CN(C)C[N-]C(=O)CF	354.8
tert-butyl	CC(C)(C)CNC(=O)CF	CC(C)(C)C[N-]C(=O)CF	355.4
isopropyl	CC(C)CNC(=O)CF	CC(C)C[N-]C(=O)CF	356.6
methyl	CCNC(=O)CF	CC[N-]C(=O)CF	357.8